Bond lengths and angles, calculated (isolated molecules, atoms numbered as in the SMILES, hydrogens last)

**C/C(Br)=C\C=O**

bond: length (Å)
- C1-C2: 1.491
- C2-Br3: 1.895
- C2=C4: 1.339
- C4-C5: 1.468
- C5=O6: 1.212

angle: value (degrees)
- C1-C2-Br3: 113.0
- C1-C2-C4: 128.9
- Br3-C2-C4: 118.0
- C2-C4-C5: 123.7
- C4-C5-O6: 122.3

**CN[C@H]1[C@H]2C[C@@H](C#N)C[C@H](C(F)F)[C@H]21**

bond: length (Å)
- C1-N2: 1.458
- N2-C3: 1.431
- C3-C4: 1.511
- C4-C5: 1.514
- C5-C6: 1.533
- C6-C7: 1.465
- C7#N8: 1.157
- C6-C9: 1.531
- C9-C10: 1.535
- C10-C11: 1.513
- C11-F12: 1.363
- C11-F13: 1.360
- C10-C14: 1.517
- C14-C3: 1.499
- C14-C4: 1.512

angle: value (degrees)
- C1-N2-C3: 111.9
- N2-C3-C4: 117.9
- N2-C3-C14: 118.5
- C4-C3-C14: 60.3
- C3-C4-C5: 120.4
- C3-C4-C14: 59.4
- C5-C4-C14: 119.5
- C4-C5-C6: 111.2
- C5-C6-C7: 110.2
- C5-C6-C9: 109.8
- C7-C6-C9: 109.8
- C6-C7-N8: 178.6
- C6-C9-C10: 112.3
- C9-C10-C11: 109.9

**CN[C@H]1[C@H]2C[C@@H](C#N)C[C@@H](C(F)F)[C@H]21**

bond: length (Å)
- C1-N2: 1.460
- N2-C3: 1.433
- C3-C4: 1.511
- C4-C5: 1.515
- C5-C6: 1.533
- C6-C7: 1.465
- C7#N8: 1.157
- C6-C9: 1.529
- C9-C10: 1.529
- C10-C11: 1.509
- C11-F12: 1.361
- C11-F13: 1.360
- C10-C14: 1.515
- C14-C3: 1.503
- C14-C4: 1.514

angle: value (degrees)
- C1-N2-C3: 111.4
- N2-C3-C4: 118.1
- N2-C3-C14: 120.7
- C4-C3-C14: 60.3
- C3-C4-C5: 120.0
- C3-C4-C14: 59.6
- C5-C4-C14: 119.2
- C4-C5-C6: 111.8
- C5-C6-C7: 110.0
- C5-C6-C9: 110.2
- C7-C6-C9: 110.5
- C6-C7-N8: 178.5
- C6-C9-C10: 109.9
- C9-C10-C11: 110.0

**CN[C@H]1[C@@H]2C[C@H](C#N)C[C@H](C(F)F)[C@H]21**

bond: length (Å)
- C1-N2: 1.459
- N2-C3: 1.429
- C3-C4: 1.505
- C4-C5: 1.501
- C5-C6: 1.584
- C6-C7: 1.466
- C7#N8: 1.157
- C6-C9: 1.563
- C9-C10: 1.568
- C10-C11: 1.507
- C11-F12: 1.362
- C11-F13: 1.360
- C10-C14: 1.502
- C14-C3: 1.502
- C14-C4: 1.507

angle: value (degrees)
- C1-N2-C3: 111.8
- N2-C3-C4: 114.9
- N2-C3-C14: 119.2
- C4-C3-C14: 60.2
- C3-C4-C5: 139.8
- C3-C4-C14: 59.8
- C5-C4-C14: 109.2
- C4-C5-C6: 104.1
- C5-C6-C7: 110.2
- C5-C6-C9: 114.7
- C7-C6-C9: 109.1
- C6-C7-N8: 178.0
- C6-C9-C10: 115.4
- C9-C10-C11: 112.0

**CS[C@H](Cl)[C@@H](C)c1cnccn1**

bond: length (Å)
- C1-S2: 1.798
- S2-C3: 1.793
- C3-Cl4: 1.802
- C3-C5: 1.530
- C5-C6: 1.527
- C5-C7: 1.509
- C7:C8: 1.394
- C8:N9: 1.332
- N9:C10: 1.333
- C10:C11: 1.390
- C11:N12: 1.332
- N12:C7: 1.335

angle: value (degrees)
- C1-S2-C3: 99.5
- S2-C3-Cl4: 111.2
- S2-C3-C5: 109.5
- Cl4-C3-C5: 110.8
- C3-C5-C6: 112.5
- C3-C5-C7: 108.6
- C6-C5-C7: 109.5
- C5-C7-C8: 121.9
- C5-C7-N12: 117.1
- C8-C7-N12: 121.1
- C7-C8-N9: 122.6
- C8-N9-C10: 115.9
- N9-C10-C11: 121.9
- C10-C11-N12: 122.1

**CCOc1cccc(NC(=O)N[C@H]2CCC[C@@H]3CCC[C@H]32)c1**

bond: length (Å)
- C1-C2: 1.515
- C2-O3: 1.425
- O3-C4: 1.359
- C4:C5: 1.395
- C5:C6: 1.385
- C6:C7: 1.390
- C7:C8: 1.393
- C8-N9: 1.405
- N9-C10: 1.381
- C10=O11: 1.217
- C10-N12: 1.374
- N12-C13: 1.456
- C13-C14: 1.531
- C14-C15: 1.530
- C15-C16: 1.529
- C16-C17: 1.517
- C17-C18: 1.526
- C18-C19: 1.550
- C19-C20: 1.547
- C20-C21: 1.524
- C8:C22: 1.396
- C22:C4: 1.392
- C21-C13: 1.527
- C21-C17: 1.527

angle: value (degrees)
- C1-C2-O3: 112.2
- C2-O3-C4: 118.6
- O3-C4-C5: 115.4
- O3-C4-C22: 123.7
- C5-C4-C22: 120.9
- C4-C5-C6: 119.2
- C5-C6-C7: 120.9
- C6-C7-C8: 119.5
- C7-C8-N9: 117.2
- C7-C8-C22: 120.5
- N9-C8-C22: 122.3
- C8-N9-C10: 127.7
- N9-C10-O11: 124.2
- N9-C10-N12: 112.8